Computed electron affinities of radicals (isolated molecules, 298.15 K, ±0.5 kcal/mol)

radical	anion	electron affinity (kcal/mol)
CP(C)C1=NC=N[N]1	CP(C)c1ncn[n-]1	75.4